Relaxed molecules, calculated positions (Å). Atoms in the order of the SMILES, hydrogens last

## C[C@H]([SiH3])c1ccccc1

atom x y z
C1 2.375 -0.215 -0.223
C2 1.056 0.247 -0.856
Si3 0.987 2.126 -0.959
C4 -0.163 -0.269 -0.133
C5 -1.213 -0.856 -0.842
C6 -2.348 -1.320 -0.188
C7 -2.456 -1.205 1.194
C8 -1.420 -0.616 1.911
C9 -0.286 -0.152 1.254
H10 3.226 0.102 -0.826
H11 2.402 -1.301 -0.140
H12 2.509 0.199 0.775
H13 1.016 -0.126 -1.883
H14 1.046 2.684 0.408
H15 2.144 2.635 -1.729
H16 -0.262 2.567 -1.611
H17 -1.137 -0.951 -1.918
H18 -3.147 -1.775 -0.757
H19 -3.336 -1.567 1.705
H20 -1.495 -0.515 2.985
H21 0.506 0.309 1.829

Aromatic bonds: C4:C5, C4:C9, C5:C6, C6:C7, C7:C8, C8:C9

Angles: C1–C2–Si3 111°, C1–C2–C4 113°, Si3–C2–C4 110°, C2–C4–C5 121°, C2–C4–C9 121°, C5–C4–C9 118°, C4–C5–C6 121°, C5–C6–C7 120°, C6–C7–C8 119°, C7–C8–C9 120°, C4–C9–C8 121°

C2 [C@H]: H13, Si3, C4 anticlockwise seen from C1

## C#C[C@H]1C=CCC[C@@H]1C#CC

atom x y z
C1 0.410 0.562 -3.849
C2 0.589 0.294 -2.688
C3 0.782 -0.027 -1.269
C4 1.372 1.154 -0.534
C5 0.686 1.891 0.338
C6 -0.755 1.656 0.674
C7 -1.424 0.737 -0.339
C8 -0.548 -0.486 -0.627
C9 -0.286 -1.255 0.593
C10 -0.066 -1.873 1.606
C11 0.203 -2.619 2.832
H12 0.262 0.795 -4.875
H13 1.487 -0.859 -1.212
H14 2.407 1.389 -0.753
H15 1.192 2.706 0.843
H16 -0.823 1.220 1.675
H17 -1.281 2.612 0.717
H18 -2.401 0.415 0.021
H19 -1.573 1.270 -1.280
H20 -1.058 -1.134 -1.341
H21 0.706 -1.989 3.563
H22 -0.723 -2.980 3.274
H23 0.840 -3.478 2.629

Double bond: C4=C5
Triple bonds: C1#C2, C9#C10

Angles: C1–C2–C3 179°, C2–C3–C4 111°, C2–C3–C8 111°, C4–C3–C8 111°, C3–C4–C5 123°, C4–C5–C6 124°, C5–C6–C7 112°, C6–C7–C8 111°, C3–C8–C7 109°, C3–C8–C9 110°, C7–C8–C9 111°, C8–C9–C10 179°, C9–C10–C11 180°

## C=Cc1cccc(-c2ccncc2)c1

atom x y z
C1 2.636 2.740 0.976
C2 1.732 2.974 0.020
C3 0.627 2.084 -0.365
C4 -0.405 2.586 -1.159
C5 -1.477 1.781 -1.522
C6 -1.532 0.460 -1.103
C7 -0.503 -0.070 -0.317
C8 -0.543 -1.479 0.124
C9 -1.740 -2.094 0.489
C10 -1.727 -3.419 0.903
N11 -0.622 -4.166 0.980
C12 0.521 -3.574 0.626
C13 0.613 -2.256 0.198
C14 0.567 0.748 0.039
H15 2.620 1.842 1.578
H16 3.413 3.459 1.186
H17 1.786 3.907 -0.530
H18 -0.366 3.616 -1.488
H19 -2.267 2.182 -2.141
H20 -2.354 -0.173 -1.407
H21 -2.671 -1.544 0.474
H22 -2.649 -3.905 1.195
H23 1.411 -4.188 0.684
H24 1.571 -1.850 -0.093
H25 1.360 0.338 0.650

Double bond: C1=C2
Aromatic bonds: C3:C4, C3:C14, C4:C5, C5:C6, C6:C7, C7:C14, C8:C9, C8:C13, C9:C10, C10:N11, N11:C12, C12:C13

Angles: C1–C2–C3 126°, C2–C3–C4 119°, C2–C3–C14 122°, C4–C3–C14 118°, C3–C4–C5 121°, C4–C5–C6 120°, C5–C6–C7 120°, C6–C7–C8 121°, C6–C7–C14 119°, C8–C7–C14 120°, C7–C8–C9 121°, C7–C8–C13 122°, C9–C8–C13 117°, C8–C9–C10 119°, C9–C10–N11 124°, C10–N11–C12 116°, N11–C12–C13 124°, C8–C13–C12 119°, C3–C14–C7 121°